# Acidities of CN(C=CCO)CCCl, computed (isolated molecules, 298.15 K, ±2 kJ/mol)

ion formed: atom; deprotonation enthalpy (kJ/mol)
- CN(C=CC[O-])CCCl: O; 1559.3